# Calculated electron affinities of radicals (isolated molecules, 298.15 K, machine-learned potential, ±2 kJ/mol)

radical: anion | electron affinity (kJ/mol)
- C=CCOC=CC([NH])=O: C=CCOC=CC([NH-])=O | 277